## Geometry of CSCC(=O)/C=C/CS(C)(=O)=O, C7H12O3S2 (calculated, gas phase, Å, at the energy minimum)

24
CSCC(=O)/C=C/CS(C)(=O)=O C7H12O3S2
C -0.981 -2.811 -1.995
S 0.365 -1.625 -1.829
C 1.067 -2.203 -0.262
C 0.093 -1.914 0.852
O -0.657 -2.785 1.253
C -0.015 -0.543 1.399
C 0.805 0.468 1.095
C 0.615 1.852 1.609
S 0.405 3.012 0.264
C -1.016 2.415 -0.595
O 0.093 4.285 0.839
O 1.540 2.865 -0.601
H -0.587 -3.821 -2.080
H -1.508 -2.552 -2.910
H -1.665 -2.752 -1.152
H 1.243 -3.275 -0.309
H 2.015 -1.683 -0.140
H -0.840 -0.404 2.088
H 1.627 0.334 0.404
H 1.504 2.234 2.115
H -0.245 1.945 2.271
H -1.173 3.116 -1.412
H -1.871 2.423 0.077
H -0.813 1.419 -0.980

Rotational constants (GHz): 1.307, 0.353, 0.316